# Computed tautomers (gas phase, 298.15 K, ±0.014 to 0.04 eV)

{"tautomer_a": "C=C(O)N1CCC2(CCO)OCCCC12", "tautomer_b": "CC(=O)N1CCC2(CCO)OCCCC12", "delta_h_a_to_b_ev": -1.091, "delta_g_a_to_b_ev": -1.092}
{"tautomer_a": "N=C(S)C(O)OC=CO", "tautomer_b": "NC(S)C(=O)OCC=O", "delta_h_a_to_b_ev": -0.872, "delta_g_a_to_b_ev": -0.912}
{"tautomer_a": "NC(S)C(=O)OC=CO", "tautomer_b": "NC(S)C(=O)OCC=O", "delta_h_a_to_b_ev": -0.269, "delta_g_a_to_b_ev": -0.269}
{"tautomer_a": "NC(=S)C(O)OC=CO", "tautomer_b": "NC(S)C(=O)OCC=O", "delta_h_a_to_b_ev": -0.562, "delta_g_a_to_b_ev": -0.601}
{"tautomer_a": "NC(S)=C(O)OC=CO", "tautomer_b": "NC(S)C(=O)OCC=O", "delta_h_a_to_b_ev": -1.251, "delta_g_a_to_b_ev": -1.247}
{"tautomer_a": "CNC12CCCC(C(=O)N=c3[nH]cc[nH]3)C1COCC2", "tautomer_b": "CNC12CCCC(C(=O)Nc3ncc[nH]3)C1COCC2", "delta_h_a_to_b_ev": -0.270, "delta_g_a_to_b_ev": -0.273}
{"tautomer_a": "CNC12CCCC(=C(O)N=c3[nH]cc[nH]3)C1COCC2", "tautomer_b": "CNC12CCCC(C(=O)Nc3ncc[nH]3)C1COCC2", "delta_h_a_to_b_ev": -1.372, "delta_g_a_to_b_ev": -1.383}
{"tautomer_a": "CNC12CCCC(=C(O)Nc3ncc[nH]3)C1COCC2", "tautomer_b": "CNC12CCCC(C(=O)Nc3ncc[nH]3)C1COCC2", "delta_h_a_to_b_ev": -1.239, "delta_g_a_to_b_ev": -1.215}
{"tautomer_a": "CNC12CCCC(C(O)=Nc3ncc[nH]3)C1COCC2", "tautomer_b": "CNC12CCCC(C(=O)Nc3ncc[nH]3)C1COCC2", "delta_h_a_to_b_ev": -0.468, "delta_g_a_to_b_ev": -0.467}
{"tautomer_a": "N=C(O)c1ccc2c(c1)N=CC2=CO", "tautomer_b": "NC(=O)c1ccc2c(C=O)c[nH]c2c1", "delta_h_a_to_b_ev": -1.213, "delta_g_a_to_b_ev": -1.221}
{"tautomer_a": "NC(=O)C1C=CC2=C(C=O)C=NC2=C1", "tautomer_b": "NC(=O)c1ccc2c(C=O)c[nH]c2c1", "delta_h_a_to_b_ev": -1.564, "delta_g_a_to_b_ev": -1.538}
{"tautomer_a": "NC(=O)c1ccc2c(c1)N=CC2C=O", "tautomer_b": "NC(=O)c1ccc2c(C=O)c[nH]c2c1", "delta_h_a_to_b_ev": -0.779, "delta_g_a_to_b_ev": -0.756}
{"tautomer_a": "NC(O)=c1ccc2c(c1)N=CC=2C=O", "tautomer_b": "NC(=O)c1ccc2c(C=O)c[nH]c2c1", "delta_h_a_to_b_ev": -1.494, "delta_g_a_to_b_ev": -1.487}
{"tautomer_a": "C=C(O)c1cccc2cc(C(F)(F)F)[nH]c12", "tautomer_b": "CC(=O)c1cccc2cc(C(F)(F)F)[nH]c12", "delta_h_a_to_b_ev": -0.694, "delta_g_a_to_b_ev": -0.706}
{"tautomer_a": "CC(O)=c1cccc2c1=NC(C(F)(F)F)=C2", "tautomer_b": "CC(=O)c1cccc2cc(C(F)(F)F)[nH]c12", "delta_h_a_to_b_ev": -0.809, "delta_g_a_to_b_ev": -0.801}
{"tautomer_a": "C=C(O)C1C=CC=C2C=C(C(F)(F)F)N=C21", "tautomer_b": "CC(=O)c1cccc2cc(C(F)(F)F)[nH]c12", "delta_h_a_to_b_ev": -2.203, "delta_g_a_to_b_ev": -2.209}
{"tautomer_a": "CC(=O)C1C=CC=C2C=C(C(F)(F)F)N=C21", "tautomer_b": "CC(=O)c1cccc2cc(C(F)(F)F)[nH]c12", "delta_h_a_to_b_ev": -1.782, "delta_g_a_to_b_ev": -1.747}
{"tautomer_a": "CSC(O)=C(O)OCC(N)=O", "tautomer_b": "CSC(O)C(=O)OCC(N)=O", "delta_h_a_to_b_ev": -1.065, "delta_g_a_to_b_ev": -1.038}
{"tautomer_a": "CSC(O)=C(O)OC=C(N)O", "tautomer_b": "CSC(O)C(=O)OCC(N)=O", "delta_h_a_to_b_ev": -2.085, "delta_g_a_to_b_ev": -2.071}
{"tautomer_a": "CSC(=O)C(O)OCC(N)=O", "tautomer_b": "CSC(O)C(=O)OCC(N)=O", "delta_h_a_to_b_ev": -0.317, "delta_g_a_to_b_ev": -0.271}
{"tautomer_a": "CSC(O)C(=O)OCC(=N)O", "tautomer_b": "CSC(O)C(=O)OCC(N)=O", "delta_h_a_to_b_ev": -0.539, "delta_g_a_to_b_ev": -0.552}
{"tautomer_a": "CC(C)(Cl)C=CO", "tautomer_b": "CC(C)(Cl)CC=O", "delta_h_a_to_b_ev": -0.383, "delta_g_a_to_b_ev": -0.388}
{"tautomer_a": "CC(O)=NC1CN(N(C)C)CCO1", "tautomer_b": "CC(=O)NC1CN(N(C)C)CCO1", "delta_h_a_to_b_ev": -0.441, "delta_g_a_to_b_ev": -0.480}
{"tautomer_a": "C=C(O)NC1CN(N(C)C)CCO1", "tautomer_b": "CC(=O)NC1CN(N(C)C)CCO1", "delta_h_a_to_b_ev": -1.058, "delta_g_a_to_b_ev": -1.090}